Calculated positions (Å) and forces (eV/Å, ±0.009), distorted molecules. Atoms in the order of the SMILES, hydrogens last

# N#CC[C@H]1CCCO1

Energy above the relaxed shape: 0.436 eV

{"atoms": ["N", "C", "C", "C", "C", "C", "C", "O", "H", "H", "H", "H", "H", "H", "H", "H", "H"],
 "positions": [[-0.939, 2.105, 1.84], [-0.951, 1.934, 0.698], [-0.911, 1.551, -0.73], [-0.199, 0.146, -0.926], [1.194, -0.014, -0.309], [0.828, -0.846, 0.923], [-0.248, -1.711, 0.371], [-1.112, -0.775, -0.365], [-0.429, 2.314, -1.353], [-1.939, 1.481, -1.083], [-0.189, 0.014, -2.04], [1.576, 0.928, -0.01], [1.855, -0.452, -0.994], [1.713, -1.508, 1.173], [0.579, -0.294, 1.817], [-0.907, -2.129, 1.098], [0.116, -2.543, -0.245]],
 "forces": [[-0.016, 0.183, 0.211], [0.234, -0.344, -0.812], [0.651, -0.369, 0.066], [-1.549, 1.898, -1.805], [-2.226, 0.654, 1.283], [2.809, -1.924, -0.197], [-1.722, 0.256, -0.019], [1.681, -1.16, 0.345], [0.058, -0.073, 0.416], [0.025, -0.224, 0.018], [0.175, -0.022, 0.766], [0.485, 0.993, 0.137], [0.877, -0.936, -0.678], [-0.876, 0.727, 0.015], [-0.354, 0.31, -0.151], [-0.31, -0.398, 0.677], [0.059, 0.426, -0.272]]}

# Cc1ccc([C@H]2C=CCC[C@@H]2C#N)cc1

Energy above the relaxed shape: 1.835 eV

{"atoms": ["C", "C", "C", "C", "C", "C", "C", "C", "C", "C", "C", "C", "N", "C", "C", "H", "H", "H", "H", "H", "H", "H", "H", "H", "H", "H", "H", "H", "H", "H"],
 "positions": [[-3.007, 3.554, 1.052], [-1.961, 2.582, 0.698], [-1.878, 1.265, 1.394], [-0.918, 0.436, 1.065], [0.071, 0.615, 0.134], [1.128, -0.303, -0.175], [1.723, -1.087, 0.929], [1.987, -2.33, 1.035], [1.659, -3.335, -0.058], [1.536, -2.628, -1.398], [0.609, -1.458, -1.192], [0.26, -0.885, -2.493], [0.009, -0.328, -3.542], [0.038, 1.849, -0.506], [-0.936, 2.815, -0.268], [-3.838, 3.483, 0.349], [-3.366, 3.422, 2.068], [-2.601, 4.535, 0.897], [-2.586, 1.089, 2.16], [-0.855, -0.639, 1.596], [1.859, 0.144, -0.796], [1.872, -0.379, 1.865], [2.365, -2.746, 1.939], [2.57, -3.988, -0.13], [0.897, -3.958, 0.223], [2.538, -2.21, -1.693], [1.262, -3.306, -2.173], [-0.338, -1.858, -0.802], [0.824, 2.111, -1.298], [-0.909, 3.715, -0.798]],
 "forces": [[-0.339, 0.158, -0.503], [2.07, -2.983, 0.271], [-2.038, 5.307, -1.317], [2.001, -6.466, 1.701], [-0.557, 2.978, -0.549], [0.039, -4.275, -2.228], [-0.165, 5.9, 3.214], [-0.38, -3.742, -0.709], [4.464, 1.094, -0.503], [1.591, 0.737, 1.069], [-1.557, 0.637, -0.478], [-1.072, 2.958, -4.479], [1.105, -2.528, 4.526], [1.375, 0.664, -1.738], [-1.485, -1.491, 1.949], [-0.201, -0.128, 0.158], [-0.023, 0.1, -0.03], [0.047, 0.692, 0.281], [-0.535, -0.387, 0.566], [-0.34, 2.459, -0.902], [1.066, 0.94, -0.154], [0.069, -1.59, -1.707], [0.27, -0.064, 0.574], [-0.79, 0.256, 0.069], [-2.274, -1.354, 0.466], [-0.723, -0.475, 0.32], [-0.621, -0.277, -0.627], [0.103, 0.174, 0.176], [-1.122, -0.546, 1.265], [0.021, 1.252, -0.68]]}

# CS(=O)(=O)/C=C\C=C\C(=O)O

Energy above the relaxed shape: 11.121 eV

{"atoms": ["C", "S", "O", "O", "C", "C", "C", "C", "C", "O", "O", "H", "H", "H", "H", "H", "H", "H", "H"],
 "positions": [[-0.829, -1.381, 2.558], [0.505, -0.255, 2.2], [1.377, -0.051, 3.518], [-0.431, 1.253, 1.668], [1.49, -0.877, 0.886], [1.418, -0.64, -0.42], [0.371, 0.407, -1.006], [0.267, 0.646, -2.3], [-0.594, 1.433, -3.157], [-0.668, 1.524, -4.106], [-1.613, 1.825, -2.179], [-1.285, -1.51, 1.68], [-0.315, -2.232, 2.795], [-1.292, -1.281, 3.461], [2.192, -1.514, 1.391], [1.935, -0.957, -1.223], [-0.523, 0.886, -0.311], [0.797, 0.119, -2.889], [-2.148, 2.53, -3.008]],
 "forces": [[3.578, 0.619, 0.129], [-1.761, 8.126, 3.601], [-2.66, -1.323, -4.971], [3.346, -5.406, 1.832], [0.356, -0.947, 0.661], [-4.982, 4.452, 0.79], [-2.513, 0.006, 3.571], [-0.267, 1.197, 2.47], [0.639, -4.912, 47.872], [-2.712, 5.064, -46.531], [-2.514, 4.392, -5.211], [-2.563, -0.287, -2.941], [1.629, -2.823, 0.053], [-1.776, 1.814, 1.91], [0.522, -0.4, -0.316], [2.512, -1.788, -1.811], [3.073, -1.194, -1.313], [4.626, -3.78, -4.034], [1.466, -2.81, 4.238]]}

# FC/N=C/C=C\c1ccc(Cl)cc1

Energy above the relaxed shape: 0.200 eV

{"atoms": ["F", "C", "N", "C", "C", "C", "C", "C", "C", "C", "Cl", "C", "C", "H", "H", "H", "H", "H", "H", "H", "H", "H"],
 "positions": [[-1.617, -0.978, 3.127], [-1.425, 0.264, 3.748], [-0.864, 1.28, 2.915], [-0.547, 0.942, 1.689], [0.057, 1.964, 0.821], [0.454, 1.719, -0.461], [0.541, 0.439, -1.149], [0.966, -0.746, -0.504], [1.009, -1.935, -1.211], [0.682, -1.979, -2.564], [0.76, -3.504, -3.421], [0.253, -0.816, -3.206], [0.24, 0.376, -2.538], [-2.379, 0.609, 4.088], [-0.794, 0.124, 4.613], [-0.761, -0.071, 1.311], [0.026, 2.945, 1.232], [0.768, 2.583, -1.068], [1.27, -0.72, 0.524], [1.369, -2.873, -0.745], [0.043, -0.862, -4.278], [-0.076, 1.315, -3.027]],
 "forces": [[0.129, 0.407, 0.283], [0.041, 0.016, -0.522], [0.601, -0.887, -1.61], [-0.255, 0.486, 1.349], [-0.472, -1.51, -0.855], [0.138, 1.132, 0.612], [0.133, -0.835, -0.433], [-0.479, 0.67, -0.717], [0.612, -1.337, -0.035], [-0.324, 0.099, 0.346], [-0.024, 0.599, 0.237], [0.451, -0.908, -1.3], [-0.311, 1.261, 1.284], [-0.701, 0.079, 0.115], [0.358, -0.21, 0.114], [0.194, 0.56, 0.114], [0.203, 0.627, 0.07], [-0.211, -0.372, 0.353], [0.078, -0.003, 0.239], [-0.32, 0.789, -0.202], [-0.082, 0.054, 0.408], [0.241, -0.717, 0.147]]}

# CC#CC(=N)CP(C)C

Energy above the relaxed shape: 1.198 eV

{"atoms": ["C", "C", "C", "C", "N", "C", "P", "C", "C", "H", "H", "H", "H", "H", "H", "H", "H", "H", "H", "H", "H"],
 "positions": [[1.21, -1.629, 3.149], [1.064, -0.672, 2.06], [0.934, 0.121, 1.157], [0.788, 1.062, 0.074], [0.432, 2.282, 0.25], [1.048, 0.553, -1.308], [-0.197, -0.437, -2.218], [-1.569, 1.278, -2.144], [-1.197, -1.204, -0.911], [0.608, -2.516, 2.959], [0.889, -1.193, 4.093], [2.249, -1.938, 3.249], [0.274, 2.456, 1.241], [1.401, 1.379, -1.927], [1.813, -0.222, -1.293], [-2.541, 0.952, -2.515], [-1.203, 2.068, -2.799], [-1.68, 1.683, -1.139], [-2.115, -1.621, -1.328], [-1.442, -0.656, -0.001], [-0.534, -2.031, -0.659]],
 "forces": [[-0.013, -0.005, 0.01], [-0.001, 0.021, -0.034], [0.012, -0.016, 0.013], [-0.285, -0.12, -0.033], [0.053, -0.062, -0.034], [1.0, -0.64, 0.276], [-3.482, 4.087, -0.032], [0.954, -1.437, -1.067], [0.581, -1.1, 0.367], [0.001, -0.001, 0.001], [0.004, -0.001, -0.002], [0.005, 0.003, -0.001], [0.05, 0.006, -0.009], [-0.199, -0.157, -0.145], [0.76, 0.346, 0.437], [0.079, -0.172, -0.007], [0.132, -0.106, -0.007], [0.376, -0.431, 0.067], [0.153, 0.055, -0.15], [0.204, 0.251, -0.272], [-0.384, -0.522, 0.621]]}

# CC(=O)C[C@H]1C(=O)NC(=O)[C@@H]1C1CC1

Energy above the relaxed shape: 2.505 eV

{"atoms": ["C", "C", "O", "C", "C", "C", "O", "N", "C", "O", "C", "C", "C", "C", "H", "H", "H", "H", "H", "H", "H", "H", "H", "H", "H", "H", "H"],
 "positions": [[-2.377, 2.732, 0.361], [-1.153, 1.873, 0.515], [-0.689, 1.6, 1.602], [-0.51, 1.376, -0.762], [0.757, 0.577, -0.525], [1.793, 1.376, 0.247], [2.074, 2.539, 0.095], [2.403, 0.508, 1.129], [1.818, -0.746, 1.193], [2.317, -1.922, 2.099], [0.621, -0.743, 0.248], [0.55, -1.972, -0.611], [-0.066, -3.22, -0.059], [-0.793, -2.43, -1.113], [-2.092, 3.679, -0.101], [-3.1, 2.255, -0.299], [-2.821, 2.922, 1.333], [-0.289, 2.249, -1.381], [-1.241, 0.782, -1.316], [1.214, 0.366, -1.496], [3.153, 0.789, 1.74], [-0.258, -0.706, 0.896], [1.387, -2.106, -1.284], [0.369, -4.165, -0.343], [-0.438, -3.177, 0.953], [-1.661, -1.865, -0.804], [-0.851, -2.841, -2.109]],
 "forces": [[0.013, -0.007, 0.022], [-0.041, 0.034, 0.055], [0.037, -0.005, -0.041], [-0.028, -0.022, 0.013], [0.131, 0.042, 0.062], [-0.4, 0.383, -0.506], [0.068, -0.235, 0.151], [-0.086, -1.87, 0.816], [2.749, -4.74, 4.259], [-2.819, 6.986, -5.264], [0.272, -0.466, 0.418], [0.018, -0.097, -0.021], [-0.016, 0.051, -0.018], [-0.045, -0.016, -0.018], [0.001, -0.004, -0.002], [-0.013, -0.004, -0.012], [0.013, -0.002, -0.018], [0.011, -0.022, -0.003], [0.013, 0.007, 0.001], [0.011, -0.025, 0.01], [0.058, -0.034, 0.042], [0.012, -0.011, 0.02], [0.006, 0.015, 0.019], [0.02, 0.02, 0.003], [0.022, 0.006, 0.015], [-0.009, 0.002, 0.001], [-0.001, 0.016, 0.0]]}